A distorted molecule: computed positions (Å) and forces (eV/Å, ±0.009); atoms in the order of the SMILES, hydrogens last

## C[C@H](O)/C=C\C(=O)CF

Energy above the relaxed shape: 0.162 eV

atom	x (Å)	y (Å)	z (Å)	Fx (eV/Å)	Fy (eV/Å)	Fz (eV/Å)
C1	2.306	0.925	-1.524	-0.163	0.644	1.214
C2	1.149	0.135	-0.926	0.434	-0.115	-1.107
O3	0.426	-0.389	-2.053	1.226	1.308	-0.019
C4	0.279	0.975	-0.046	0.122	1.643	0.109
C5	-0.737	0.564	0.734	0.043	0.986	0.008
C6	-1.199	-0.794	0.793	-0.593	-1.922	0.232
O7	-0.843	-1.714	0.047	-0.307	0.878	0.581
C8	-2.230	-1.174	1.889	-0.052	0.116	-0.372
F9	-2.539	-0.116	2.733	0.175	-0.121	-0.182
H10	2.894	0.301	-2.166	0.381	-0.365	-0.160
H11	2.918	1.369	-0.711	-0.145	-0.438	-0.462
H12	1.946	1.759	-2.106	-0.305	0.201	-0.269
H13	1.576	-0.680	-0.340	-0.165	-0.196	0.088
H14	-0.166	-1.009	-1.684	-1.159	-1.257	0.604
H15	0.501	2.084	-0.048	-0.228	-1.344	0.070
H16	-1.275	1.279	1.359	0.222	-0.203	-0.270
H17	-3.174	-1.510	1.427	0.528	0.105	0.041
H18	-1.811	-1.983	2.491	-0.015	0.078	-0.104